Calculated bonds broken and formed (gas phase, 298.15 K, bond dissociation enthalpies in kcal/mol, machine-learned potential, ±0.5 kcal/mol)

COC=CCC(=O)OC + hydrogen chloride, Cl -> COC=CC(Cl)C(=O)OC + hydrogen, [H][H]: ΔH 17.3 kcal/mol
  broken: C-H in COC=CCC(=O)OC 79.5, Cl-H in hydrogen chloride, Cl 103.0
  formed: C-Cl in COC=CC(Cl)C(=O)OC 61.1, H-H in hydrogen, [H][H] 104.1